**Electron affinities of radicals, computed (gas phase, 298.15 K, from a machine-learned potential, ±0.5 kcal/mol)**

radical: anion, electron affinity (kcal/mol)
- O=C([CH]O)OO: O=C([CH-]O)OO, 40.5
- [O]OC(=O)CO: O=C(CO)O[O-], 69.2
- O=C([CH]S)OO: O=C([CH-]S)OO, 50.5
- O=C(C[S])OO: O=C(C[S-])OO, 62.6
- [O]OC(=O)CS: O=C(CS)O[O-], 64.8
- [O]OC(=O)C[N+](=O)[O-]: O=C(C[N+](=O)[O-])O[O-], 75.2
- O=C([CH]c1ccc(C(F)(F)F)cc1)OO: O=C([CH-]c1ccc(C(F)(F)F)cc1)OO, 65.7
- [O]OC(=O)Cc1ccc(C(F)(F)F)cc1: O=C(Cc1ccc(C(F)(F)F)cc1)O[O-], 67.3
- O=C([CH]c1ccccc1)OO: O=C([CH-]c1ccccc1)OO, 55.5
- [O]OC(=O)Cc1ccccc1: O=C(Cc1ccccc1)O[O-], 61.2
- O=C([CH]c1cccs1)OO: O=C([CH-]c1cccs1)OO, 52.6
- [O]OC(=O)Cc1cccs1: O=C(Cc1cccs1)O[O-], 64.5
- [O]C(=O)CCC(=O)OO: O=C([O-])CCC(=O)OO, 98.0
- O=C(O)[CH]CC(=O)OO: O=C(O)[CH-]CC(=O)OO, 52.4
- O=C(O)C[CH]C(=O)OO: O=C(O)C[CH-]C(=O)OO, 67.8
- [O]OC(=O)CCC(=O)O: O=C(O)CCC(=O)O[O-], 70.9
- [CH2]C(=O)CC(=O)OOC(C)=O: [CH2-]C(=O)CC(=O)OOC(C)=O, 49.5
- CC(=O)[CH]C(=O)OOC(C)=O: CC(=O)[CH-]C(=O)OOC(C)=O, 75.7
- [CH2]C(=O)NCC(=O)OOC(C)=O: [CH2-]C(=O)NCC(=O)OOC(C)=O, 47.8
- CC(=O)[N]CC(=O)OOC(C)=O: CC(=O)[N-]CC(=O)OOC(C)=O, 79.5
- CC(=O)N[CH]C(=O)OOC(C)=O: CC(=O)N[CH-]C(=O)OOC(C)=O, 48.3